Bonds broken and formed, computed (isolated molecules, 298.15 K, bond dissociation enthalpies in kJ/mol, machine-learned potential, ±2 kJ/mol)

c1ccc(Cc2cc[nH]n2)cc1 + hydrogen sulfide (S) -> Sc1cc[nH]n1 + toluene (Cc1ccccc1): ΔH 24 kJ/mol
  broken: C-C in c1ccc(Cc2cc[nH]n2)cc1 405, S-H in hydrogen sulfide (S) 380
  formed: C-S in Sc1cc[nH]n1 386, C-H in toluene (Cc1ccccc1) 375